Geometry and vibrations of CCc1cccnc1C(=O)c1ccccc1/C(=C\N)NN, C16H18N4O, computed (gas phase, Å, at the energy minimum):

Vibrational wavenumbers, cm⁻¹: 30, 44, 67, 69, 90, 101, 108, 121, 148, 186, 191, 204, 215, 237, 248, 261, 301, 312, 317, 365, 382, 412, 417, 431, 451, 464, 523, 564, 579, 594, 617, 643, 654, 696, 714, 744, 759, 781, 786, 796, 807, 820, 821, 831, 851, 902, 954, 957, 962, 982, 988, 999, 1007, 1029, 1063, 1068, 1084, 1095, 1118, 1144, 1174, 1176, 1181, 1196, 1205, 1224, 1249, 1280, 1296, 1307, 1313, 1320, 1335, 1338, 1360, 1394, 1407, 1469, 1481, 1486, 1497, 1505, 1516, 1519, 1532, 1613, 1615, 1629, 1644, 1656, 1680, 1720, 1736, 3037, 3040, 3106, 3131, 3140, 3170, 3175, 3183, 3194, 3196, 3202, 3206, 3210, 3398, 3522, 3536, 3551, 3622
Zero-point energy: 842 kJ/mol
Entropy at 298.15 K (vibrations below 60 cm^-1 counted as 60): 594.7 J/(mol K)
Rotational constants (GHz): 0.458, 0.290, 0.235

39
CCc1cccnc1C(=O)c1ccccc1/C(=C\N)NN C16H18N4O
C 0.180 1.488 3.901
C -0.595 0.605 2.925
C -0.778 1.268 1.587
C -1.857 2.130 1.396
C -2.040 2.768 0.179
C -1.131 2.517 -0.840
N -0.105 1.679 -0.702
C 0.067 1.079 0.484
C 1.288 0.207 0.565
O 1.948 0.164 1.586
C 1.742 -0.533 -0.655
C 3.120 -0.576 -0.877
C 3.634 -1.198 -2.005
C 2.770 -1.800 -2.915
C 1.401 -1.789 -2.684
C 0.869 -1.163 -1.553
C -0.593 -1.210 -1.333
C -1.147 -1.797 -0.261
N -0.431 -2.356 0.819
N -1.330 -0.637 -2.397
N -2.689 -0.328 -2.161
H 0.257 1.006 4.874
H 1.184 1.669 3.525
H -0.319 2.449 4.036
H -0.092 -0.351 2.803
H -1.588 0.400 3.331
H -2.553 2.292 2.209
H -2.870 3.440 0.016
H -1.236 2.991 -1.808
H 3.772 -0.100 -0.159
H 4.701 -1.210 -2.176
H 3.163 -2.287 -3.796
H 0.724 -2.274 -3.373
H -2.221 -1.812 -0.139
H 0.530 -2.570 0.589
H -0.877 -3.183 1.184
H -0.865 0.205 -2.709
H -3.224 -1.179 -2.264
H -2.810 -0.003 -1.202